Conformers, computed (gas phase, atoms numbered as in the SMILES, hydrogens last, ±0.004 eV)

**N#C[C@H](Cc1ccc(Cl)cc1)[C@H]1CO1**

conformer	shape	energy above the lowest (eV)
1	C2-C3-C4-C5 176°; C3-C4-C5-C6 -87°; C2-C3-C12-C13 -8°	0.000
2	C2-C3-C4-C5 172°; C3-C4-C5-C6 -76°; C2-C3-C12-C13 -147°	0.041
3	C2-C3-C4-C5 70°; C3-C4-C5-C6 -92°; C2-C3-C12-C13 101°	0.041
4	C2-C3-C4-C5 -68°; C3-C4-C5-C6 -97°; C2-C3-C12-C13 -150°	0.057
5	C2-C3-C4-C5 63°; C3-C4-C5-C6 88°; C2-C3-C12-C13 -148°	0.062

**N#C[C@H](Cc1ccc(Cl)cc1)[C@@H]1CO1**

conformer	shape	energy above the lowest (eV)
1	C2-C3-C4-C5 -65°; C3-C4-C5-C6 -95°; C2-C3-C12-C13 -99°	0.000
2	C2-C3-C4-C5 66°; C3-C4-C5-C6 -89°; C2-C3-C12-C13 -95°	0.017
3	C2-C3-C4-C5 -66°; C3-C4-C5-C6 82°; C2-C3-C12-C13 25°	0.044
4	C2-C3-C4-C5 175°; C3-C4-C5-C6 -76°; C2-C3-C12-C13 25°	0.072

**COCC/C=C/[SiH3]**

conformer	shape	energy above the lowest (eV)
1	C1-O2-C3-C4 179°; O2-C3-C4-C5 -63°; C3-C4-C5-C6 -122°	0.000
2	C1-O2-C3-C4 180°; O2-C3-C4-C5 177°; C3-C4-C5-C6 118°	0.011
3	C1-O2-C3-C4 -179°; O2-C3-C4-C5 66°; C3-C4-C5-C6 -125°	0.021
4	C1-O2-C3-C4 179°; O2-C3-C4-C5 180°; C3-C4-C5-C6 0°	0.026
5	C1-O2-C3-C4 -179°; O2-C3-C4-C5 70°; C3-C4-C5-C6 -3°	0.034

**COCC/C=C\[SiH3]**

conformer	shape	energy above the lowest (eV)
1	C1-O2-C3-C4 -175°; O2-C3-C4-C5 68°; C3-C4-C5-C6 -84°	0.000
2	C1-O2-C3-C4 -179°; O2-C3-C4-C5 63°; C3-C4-C5-C6 115°	0.011
3	C1-O2-C3-C4 -178°; O2-C3-C4-C5 64°; C3-C4-C5-C6 120°	0.012
4	C1-O2-C3-C4 -180°; O2-C3-C4-C5 -175°; C3-C4-C5-C6 -114°	0.017
5	C1-O2-C3-C4 78°; O2-C3-C4-C5 63°; C3-C4-C5-C6 -112°	0.059

**C/C(CCF)=N/O**

conformer	shape	energy above the lowest (eV)
1	C1-C2-C3-C4 -98°; C2-C3-C4-F5 63°; C2-N6-O7-H15 179°	0.000
2	C1-C2-C3-C4 -13°; C2-C3-C4-F5 -65°; C2-N6-O7-H15 -178°	0.055
3	C1-C2-C3-C4 -94°; C2-C3-C4-F5 -66°; C2-N6-O7-H15 -37°	0.279

**C/C(CCF)=N\O**

conformer	shape	energy above the lowest (eV)
1	C1-C2-C3-C4 -180°; C2-C3-C4-F5 -180°; C2-N6-O7-H15 -180°	0.000
2	C1-C2-C3-C4 -74°; C2-C3-C4-F5 64°; C2-N6-O7-H15 -178°	0.015